Bond strengths, computed (gas phase, 298.15 K, some bonds left out, machine-learned potential, ±0.5 kcal/mol)

**COC(=O)C1CNCCO1**

| bond | radicals formed | bond dissociation enthalpy (kcal/mol) |
| --- | --- | --- |
| C-O | methyl radical ([CH3]) + [O]C(=O)C1CNCCO1 | 87.1 |
| C-O | methoxy radical (C[O]) + O=[C]C1CNCCO1 | 98.5 |
| C-C | CO[C]=O + [CH]1CNCCO1 | 88.4 |
| C-H | [CH2]OC(=O)C1CNCCO1 + hydrogen atom ([H]) | 99.4 |
| C-H | COC(=O)C1[CH]NCCO1 + hydrogen atom ([H]) | 92.2 |
| N-H | COC(=O)C1C[N]CCO1 + hydrogen atom ([H]) | 94.7 |
| C-H | COC(=O)C1CN[CH]CO1 + hydrogen atom ([H]) | 93.0 |
| C-H | COC(=O)C1CNC[CH]O1 + hydrogen atom ([H]) | 97.2 |

**COC(=O)N1CCOC(Br)C1**

| bond | radicals formed | bond dissociation enthalpy (kcal/mol) |
| --- | --- | --- |
| C-O | methyl radical ([CH3]) + [O]C(=O)N1CCOC(Br)C1 | 86.9 |
| C-O | methoxy radical (C[O]) + O=[C]N1CCOC(Br)C1 | 99.1 |
| C-N | CO[C]=O + BrC1C[N]CCO1 | 97.9 |
| C-Br | COC(=O)N1C[CH]OCC1 + bromine atom ([Br]) | 70.8 |
| C-H | [CH2]OC(=O)N1CCOC(Br)C1 + hydrogen atom ([H]) | 99.5 |
| C-H | COC(=O)N1[CH]COC(Br)C1 + hydrogen atom ([H]) | 94.8 |
| C-H | COC(=O)N1C[CH]OC(Br)C1 + hydrogen atom ([H]) | 99.2 |
| C-H | COC(=O)N1CCO[C](Br)C1 + hydrogen atom ([H]) | 98.6 |